Tautomers (calculated, isolated molecules, 298.15 K, ±1.5 to 3 kJ/mol)

tautomer A	tautomer B	ΔH (A to B) (kJ/mol)	ΔG (A to B) (kJ/mol)
CC(=O)CNC(=O)CC(C)C	C=C(O)CNC(O)=CC(C)C	157	162
CC(=O)CNC(=O)CC(C)C	C=C(O)CN=C(O)CC(C)C	112	118
CC(=O)CNC(=O)CC(C)C	CC(O)=CNC(O)=CC(C)C	140	143
CC(=O)CNC(=O)CC(C)C	C=C(O)CNC(=O)CC(C)C	41	49
CC(=O)NCC(=O)c1ccc(Cl)cc1	C=C(O)NC=C(O)c1ccc(Cl)cc1	141	147
CC(=O)NCC(=O)c1ccc(Cl)cc1	CC(O)=NCC(=O)c1ccc(Cl)cc1	57	64
CC(=O)NCC(=O)c1ccc(Cl)cc1	C=C(O)NCC(=O)c1ccc(Cl)cc1	106	110
CC(=O)NCC(=O)c1ccc(Cl)cc1	CC(O)=NC=C(O)c1ccc(Cl)cc1	69	72
O=C(CCCl)C(O)S	OC(S)=C(O)CCCl	29	30
O=C(CCCl)C(O)S	OC(=CCCl)C(O)S	45	46
O=C(CCCl)C(O)S	O=C(S)C(O)CCCl	-24	-22
O=C(CCCl)C(O)S	OC(=S)C(O)CCCl	-10	-6
CN(C)CC(=O)Nc1cccc(C(N)=O)c1	CN(C)CC(O)=Nc1cccc(C(N)=O)c1	59	59
CN(C)CC(=O)Nc1cccc(C(N)=O)c1	CN(C)C=C(O)Nc1cccc(C(=N)O)c1	146	147
CN(C)CC(=O)Nc1cccc(C(N)=O)c1	CN(C)C=C(O)Nc1cccc(C(N)=O)c1	98	96
CN(C)CC(=O)Nc1cccc(C(N)=O)c1	CN(C)CC(O)=Nc1cccc(C(=N)O)c1	106	107
C#CCNC(=O)NCC(=O)O	C#CCN=C(O)NC=C(O)O	140	147
C#CCNC(=O)NCC(=O)O	C#CCNC(O)=NCC(=O)O	60	65
C#CCNC(=O)NCC(=O)O	C#CCNC(O)=NC=C(O)O	147	149
C#CCNC(=O)NCC(=O)O	C#CCNC(=O)NC=C(O)O	86	90
O=C(CCO)c1cccc(Cc2ccccc2)c1	OCC=C(O)c1cccc(Cc2ccccc2)c1	47	47